Relaxed molecules, calculated positions (Å). Atoms in the order of the SMILES, hydrogens last

**O=C(Cc1ccco1)OCO**

Bonds of each atom but hydrogen, with their lengths:
O1: C2 1.206
C2: O1 1.206, C3 1.512, O9 1.340
C3: C2 1.512, C4 1.479, H12 1.090, H13 1.090
C4: C3 1.479, C5 1.355, O8 1.361
C5: C4 1.355, C6 1.433, H14 1.075
C6: C5 1.433, C7 1.353, H15 1.075
C7: C6 1.353, O8 1.360, H16 1.074
O8: C4 1.361, C7 1.360
O9: C2 1.340, C10 1.441
C10: O9 1.441, O11 1.380, H17 1.083, H18 1.088
O11: C10 1.380, H19 0.961

Angles: O1–C2–C3 125°, O1–C2–O9 124°, C3–C2–O9 111°, C2–C3–C4 113°, C3–C4–C5 134°, C3–C4–O8 116°, C5–C4–O8 110°, C4–C5–C6 106°, C5–C6–C7 106°, C6–C7–O8 111°, C4–O8–C7 107°, C2–O9–C10 114°, O9–C10–O11 112°

atom x y z
O1 -0.267 -0.626 1.329
C2 0.724 -0.517 0.651
C3 0.744 -0.145 -0.814
C4 -0.492 0.538 -1.255
C5 -1.540 0.167 -2.030
C6 -2.434 1.287 -2.060
C7 -1.856 2.245 -1.299
O8 -0.668 1.809 -0.800
O9 1.963 -0.750 1.106
C10 2.006 -1.122 2.498
O11 1.434 -2.356 2.729
H12 0.870 -1.070 -1.377
H13 1.626 0.467 -1.003
H14 -1.662 -0.784 -2.517
H15 -3.374 1.362 -2.577
H16 -2.141 3.244 -1.026
H17 3.062 -1.189 2.729
H18 1.520 -0.328 3.062
H19 0.483 -2.236 2.654

**O=C/C=C/C=C\C=C\CF**

Bonds of each atom but hydrogen, with their lengths:
O1: C2 1.212
C2: O1 1.212, C3 1.463, H11 1.106
C3: C2 1.463, C4 1.346, H12 1.083
C4: C3 1.346, C5 1.444, H13 1.084
C5: C4 1.444, C6 1.352, H14 1.083
C6: C5 1.352, C7 1.448, H15 1.084
C7: C6 1.448, C8 1.341, H16 1.084
C8: C7 1.341, C9 1.486, H17 1.084
C9: C8 1.486, F10 1.391, H18 1.091, H19 1.089
F10: C9 1.391

Angles: O1–C2–C3 124°, C2–C3–C4 120°, C3–C4–C5 124°, C4–C5–C6 126°, C5–C6–C7 126°, C6–C7–C8 123°, C7–C8–C9 123°, C8–C9–F10 110°

C3=C4 E: C2 and C5 on opposite sides
C5=C6 Z: C4 and C7 on the same side
C7=C8 E: C6 and C9 on opposite sides

atom x y z
O1 4.817 -0.607 1.866
C2 3.782 -0.517 1.241
C3 2.494 -0.157 1.834
C4 1.389 -0.075 1.069
C5 0.087 0.279 1.583
C6 -1.048 0.373 0.855
C7 -1.177 0.129 -0.566
C8 -2.341 0.258 -1.220
C9 -2.478 0.042 -2.684
F10 -3.437 -0.936 -2.928
H11 3.760 -0.707 0.152
H12 2.473 0.038 2.899
H13 1.491 -0.284 0.010
H14 0.033 0.486 2.645
H15 -1.959 0.652 1.371
H16 -0.298 -0.166 -1.127
H17 -3.240 0.540 -0.683
H18 -2.813 0.947 -3.192
H19 -1.540 -0.292 -3.124